## Geometry and vibrations, calculated (isolated molecules, Å, at the energy minimum)

### CN(C)/C=C/[C@@H](C=O)c1ccco1, C10H13NO2

26
C10H13NO2
H 2.871 0.997 -3.405
H 0.093 -2.300 -1.872
O 1.706 0.028 -1.994
H 1.085 -1.451 0.916
C -2.752 1.388 0.116
H -2.803 0.839 -0.823
C 1.944 -0.526 -0.770
H -0.942 -0.784 1.926
C 0.779 -1.158 -0.089
H -2.030 2.206 0.000
H -2.081 1.870 2.773
H -2.474 0.208 3.248
H -0.644 0.323 -0.926
N -2.395 0.489 1.188
H 3.720 -0.751 0.457
H 4.909 0.573 -1.638
H -3.733 1.253 2.587
H -3.733 1.811 0.322
C 3.876 0.289 -1.541
O 0.375 -3.524 -0.298
C 2.894 0.520 -2.444
C 0.391 -2.436 -0.817
C -0.422 -0.249 -0.037
C -1.211 -0.205 1.049
C -2.680 0.988 2.519
C 3.256 -0.399 -0.447

Frequencies (harmonic, cm-1): 28, 41, 59, 67, 101, 144, 170, 202, 228, 246, 287, 309, 340, 402, 417, 455, 482, 609, 612, 691, 746, 766, 806, 817, 878, 881, 899, 941, 970, 1006, 1031, 1066, 1086, 1096, 1119, 1121, 1130, 1174, 1180, 1209, 1228, 1261, 1268, 1302, 1327, 1388, 1397, 1408, 1421, 1449, 1474, 1493, 1498, 1516, 1529, 1550, 1639, 1702, 1774, 2936, 2976, 2984, 3086, 3087, 3088, 3132, 3135, 3155, 3201, 3259, 3269, 3292
Zero-point energy: 5.829 eV
Entropy at 298.15 K (vibrations below 60 cm^-1 counted as 60): 487.4 J/(mol K)
Rotational constants (GHz): 1.219, 0.416, 0.355

### COC(=O)[C@@H]1COC(=O)[C@@H]1OC(C)=O, C8H10O6

24
C8H10O6
C 0.712 -1.170 0.380
C 1.493 0.143 0.313
H -1.646 -1.989 -3.189
H 2.031 0.300 -0.615
O 0.680 1.274 0.621
H 1.317 -1.936 -0.103
C -0.641 -1.112 -0.276
H -0.164 -0.851 2.336
O -1.617 -0.615 0.230
C -0.005 1.798 -0.426
H -2.661 -1.939 -1.718
O -0.614 -1.658 -1.490
H 0.607 -2.450 2.162
H -0.334 3.592 0.676
O 3.450 0.596 1.705
O 0.094 1.371 -1.545
C 0.660 -1.401 1.887
H -2.009 -0.430 -2.397
H -1.277 3.441 -0.836
H -1.704 2.486 0.602
C 2.427 0.012 1.517
C -1.823 -1.490 -2.244
O 1.908 -0.886 2.383
C -0.885 2.916 0.028

Frequencies (harmonic, cm-1): 55, 62, 67, 97, 110, 123, 150, 163, 176, 221, 232, 241, 318, 344, 384, 414, 522, 597, 624, 669, 694, 726, 761, 800, 868, 905, 950, 975, 1000, 1043, 1058, 1070, 1073, 1112, 1128, 1186, 1197, 1212, 1234, 1251, 1264, 1288, 1318, 1365, 1393, 1412, 1422, 1481, 1482, 1487, 1497, 1506, 1531, 1786, 1808, 1863, 3067, 3069, 3091, 3097, 3146, 3152, 3155, 3159, 3185, 3188
Zero-point energy: 5.023 eV
Entropy at 298.15 K (vibrations below 60 cm^-1 counted as 60): 494.3 J/(mol K)
Rotational constants (GHz): 0.986, 0.602, 0.452

### C=C[C@@H]1C[C@@H]1/C=C\CN, C8H13N

22
C8H13N
H 1.085 1.595 -0.093
C 2.335 -0.810 0.531
N -2.583 0.613 -0.580
H -2.619 -1.392 -1.116
C 0.554 -0.841 -1.345
C 0.998 -1.241 0.019
H 0.662 -2.214 0.351
H -2.908 0.954 -1.476
C 0.759 1.198 0.862
C -1.890 -0.666 -0.752
C 1.092 -0.208 1.136
C -0.718 -0.613 -1.687
H -1.925 1.299 -0.229
H -0.128 3.016 1.457
H 2.910 -1.499 1.131
H 0.813 -0.560 2.121
H 1.324 -0.740 -2.102
H 2.919 -0.163 -0.110
H -0.262 1.620 2.660
C 0.086 1.987 1.703
H -1.568 -1.004 0.232
H -0.937 -0.332 -2.713

Frequencies (harmonic, cm-1): 35, 76, 84, 142, 191, 255, 283, 303, 340, 383, 457, 560, 619, 689, 774, 795, 817, 858, 875, 910, 922, 952, 992, 1001, 1016, 1020, 1052, 1069, 1097, 1130, 1134, 1196, 1212, 1243, 1272, 1321, 1345, 1359, 1374, 1395, 1446, 1474, 1495, 1498, 1659, 1689, 1692, 3048, 3103, 3133, 3135, 3144, 3150, 3155, 3155, 3167, 3231, 3238, 3487, 3575
Zero-point energy: 5.283 eV
Entropy at 298.15 K (vibrations below 60 cm^-1 counted as 60): 410.5 J/(mol K)
Rotational constants (GHz): 1.993, 1.347, 0.909

### C=C[C@@H]1C[C@H]1/C=C/CN, C8H13N

22
C8H13N
C 1.546 -0.054 0.392
H 1.201 -1.117 2.312
C 0.720 -0.483 1.582
N -3.340 1.721 -0.864
C 0.423 -1.067 0.239
H 3.156 -1.495 0.657
C 3.927 0.223 -0.257
C 2.941 -0.501 0.276
H 3.746 1.217 -0.643
C -1.888 -0.131 -0.030
H -3.966 -0.222 -0.516
H -2.904 -0.033 -1.896
H -1.953 0.072 1.035
H -3.577 2.027 0.071
C -3.063 0.282 -0.864
H 1.332 0.933 0.002
H -2.502 2.225 -1.124
H 0.032 0.241 1.990
C -0.786 -0.695 -0.529
H -0.748 -0.901 -1.595
H 0.770 -2.080 0.078
H 4.934 -0.160 -0.317

Frequencies (harmonic, cm-1): 35, 84, 100, 127, 157, 245, 248, 292, 327, 405, 426, 463, 590, 674, 808, 813, 858, 870, 906, 914, 917, 939, 987, 1002, 1012, 1063, 1065, 1088, 1098, 1109, 1135, 1188, 1222, 1240, 1308, 1312, 1328, 1332, 1380, 1392, 1419, 1471, 1495, 1504, 1664, 1691, 1714, 3045, 3090, 3128, 3136, 3139, 3145, 3148, 3149, 3164, 3237, 3242, 3494, 3579
Zero-point energy: 5.276 eV
Entropy at 298.15 K (vibrations below 60 cm^-1 counted as 60): 415.5 J/(mol K)
Rotational constants (GHz): 3.954, 0.612, 0.583

### C=C[C@@H]1C[C@H]1/C=C\CN, C8H13N

22
C8H13N
H 4.374 0.265 -0.049
H 1.181 -0.677 -1.818
H -0.334 1.110 -2.648
C -2.231 -0.304 1.618
H 0.461 2.317 -1.536
N -1.024 -0.625 2.392
H -1.302 -1.059 -1.655
C -2.163 -0.904 0.240
C 3.500 -0.063 -0.590
H -0.856 -1.622 2.361
H -2.886 -1.674 -0.002
H 2.287 1.498 0.100
H -2.295 0.784 1.546
C -0.218 0.456 -0.530
H -1.157 -0.378 3.364
H -3.152 -0.644 2.101
H 3.591 -0.956 -1.194
C 2.349 0.607 -0.517
C 0.182 1.289 -1.717
H -0.151 0.917 0.445
C 1.116 0.222 -1.220
C -1.268 -0.559 -0.691

Frequencies (harmonic, cm-1): 34, 61, 96, 136, 162, 222, 232, 305, 346, 390, 442, 528, 630, 679, 738, 829, 847, 860, 885, 913, 923, 956, 986, 1000, 1011, 1039, 1059, 1067, 1091, 1111, 1169, 1199, 1218, 1237, 1273, 1300, 1308, 1326, 1375, 1421, 1460, 1474, 1500, 1531, 1650, 1692, 1703, 3008, 3050, 3135, 3139, 3140, 3150, 3162, 3173, 3193, 3233, 3240, 3495, 3585
Zero-point energy: 5.277 eV
Entropy at 298.15 K (vibrations below 60 cm^-1 counted as 60): 416.9 J/(mol K)
Rotational constants (GHz): 2.638, 0.866, 0.727

### COC(=O)BCOC(F)(F)F, C4H6BF3O3

17
C4H6BF3O3
O 1.788 -0.938 -1.764
H -2.900 0.295 2.665
B -0.342 -0.712 -0.397
O -1.444 0.790 1.266
F 2.248 -0.340 -3.782
C -2.047 0.958 2.561
C -0.999 -0.444 1.009
C 1.213 -0.628 -0.476
F 0.600 0.642 -2.791
H 1.602 0.328 -0.117
H 1.614 -1.385 0.202
C 1.811 0.089 -2.615
O -1.065 -1.368 1.792
F 2.614 1.080 -2.204
H -1.325 0.739 3.342
H -2.356 1.995 2.601
H -1.012 -1.101 -1.292

Frequencies (harmonic, cm-1): 32, 33, 55, 86, 107, 143, 213, 220, 256, 283, 320, 440, 474, 529, 583, 602, 630, 680, 743, 852, 868, 952, 970, 1009, 1068, 1134, 1178, 1180, 1217, 1233, 1314, 1321, 1335, 1383, 1453, 1477, 1497, 1507, 1733, 2697, 3038, 3071, 3084, 3155, 3189
Zero-point energy: 3.059 eV
Entropy at 298.15 K (vibrations below 60 cm^-1 counted as 60): 456.1 J/(mol K)
Rotational constants (GHz): 2.792, 0.433, 0.412